Calculated positions (Å) and forces (eV/Å, ±0.009), distorted molecules. Atoms in the order of the SMILES, hydrogens last

# CP(C)/N=C/C=C\[S@](C)=O

Energy above the relaxed shape: 0.155 eV

atom,x (Å),y (Å),z (Å),Fx (eV/Å),Fy (eV/Å),Fz (eV/Å)
C1,-0.638,-2.714,-0.522,0.011,-0.023,0.000
P2,-2.025,-1.818,0.276,0.010,0.025,0.012
C3,-2.114,-2.739,1.852,-0.019,-0.008,-0.005
N4,-1.312,-0.388,0.891,-0.121,-0.046,0.085
C5,-0.313,0.177,0.324,-1.642,1.469,2.895
C6,0.164,1.445,0.872,-0.020,0.020,0.046
C7,1.173,2.205,0.418,-0.011,-0.019,0.014
S8,2.279,1.855,-0.919,-0.009,-0.004,-0.018
C9,1.862,3.324,-1.872,0.023,0.015,0.001
O10,1.800,0.695,-1.704,-0.033,-0.007,0.044
H11,-0.962,-3.737,-0.719,0.007,0.014,0.002
H12,-0.378,-2.258,-1.476,0.004,0.014,-0.003
H13,0.247,-2.737,0.118,-0.011,0.000,-0.008
H14,-2.786,-2.216,2.530,0.006,-0.003,-0.006
H15,-1.133,-2.831,2.318,0.008,0.003,0.006
H16,-2.519,-3.732,1.660,0.005,0.006,0.005
H17,0.164,-0.190,-0.474,1.806,-1.458,-3.070
H18,-0.376,1.785,1.749,0.005,0.008,-0.010
H19,1.450,3.115,0.938,0.000,0.012,0.007
H20,2.084,4.216,-1.289,-0.006,-0.011,-0.006
H21,0.808,3.275,-2.135,-0.011,-0.002,0.002
H22,2.482,3.296,-2.765,-0.002,-0.003,0.006

# CC#Cc1cccc(Cc2ccc(Cl)cc2)c1

Energy above the relaxed shape: 5.839 eV

atom,x (Å),y (Å),z (Å),Fx (eV/Å),Fy (eV/Å),Fz (eV/Å)
C1,4.395,2.144,3.464,6.795,1.195,-1.654
C2,3.633,1.886,2.335,-0.755,-1.452,-1.532
C3,3.080,1.474,1.351,-2.370,-1.480,-2.313
C4,2.211,0.939,0.215,0.673,2.334,0.911
C5,2.276,1.778,-1.063,-4.123,-7.977,3.796
C6,1.435,1.207,-1.984,-0.319,3.350,-3.034
C7,0.560,0.096,-1.851,0.624,1.563,-3.934
C8,0.541,-0.640,-0.753,4.516,5.164,4.439
C9,-0.240,-1.703,-0.621,-7.579,-6.052,6.133
C10,-1.855,-1.345,-0.494,2.459,-5.441,-3.459
C11,-2.243,-0.225,0.107,-5.362,-2.711,-2.350
C12,-3.596,0.064,0.090,-4.830,-0.640,-1.699
C13,-4.621,-0.742,-0.575,2.980,-1.171,0.157
Cl14,-6.371,-0.474,-0.583,1.446,0.240,0.107
C15,-4.125,-1.928,-1.212,-1.412,-2.567,-0.943
C16,-2.778,-2.373,-1.159,-0.692,6.714,2.784
C17,1.262,-0.119,0.435,1.732,0.957,-3.112
H18,5.170,3.036,3.083,-1.921,-1.794,1.440
H19,5.179,1.347,3.784,-1.811,0.954,-0.540
H20,3.819,2.471,4.217,-1.603,1.197,2.997
H21,2.902,2.528,-1.165,2.697,3.455,-0.544
H22,1.377,1.908,-2.926,-0.184,-1.976,1.310
H23,-0.017,-0.216,-2.778,0.677,0.444,1.348
H24,-0.088,-2.442,-1.319,-0.020,-1.693,-1.768
H25,-0.250,-2.389,0.541,0.938,2.085,-3.225
H26,-1.743,0.416,0.602,4.396,4.148,2.995
H27,-4.100,0.963,0.388,0.763,0.657,0.909
H28,-4.872,-2.680,-1.776,1.521,2.034,1.372
H29,-2.432,-3.181,-1.692,0.781,-1.667,-0.869
H30,1.271,-0.715,1.329,-0.020,0.132,0.279

# CC#CC1CCC1

Energy above the relaxed shape: 0.201 eV

atom,x (Å),y (Å),z (Å),Fx (eV/Å),Fy (eV/Å),Fz (eV/Å)
C1,-3.068,1.629,0.182,-1.409,0.428,-0.042
C2,-1.897,0.847,-0.059,-0.537,0.445,0.065
C3,-0.927,0.199,-0.303,2.096,-1.186,-0.310
C4,0.319,-0.566,-0.510,-0.658,0.207,0.166
C5,1.694,0.164,-0.629,-1.434,1.578,0.339
C6,2.293,-0.953,0.151,1.053,-1.730,0.255
C7,0.904,-1.387,0.669,0.735,2.301,0.325
H8,-3.013,2.629,-0.237,0.310,0.164,0.072
H9,-3.953,1.197,-0.290,0.108,-0.215,-0.021
H10,-3.316,1.709,1.235,0.166,0.068,0.178
H11,0.207,-1.233,-1.341,-0.154,-0.320,-0.630
H12,2.047,0.410,-1.621,0.127,-0.069,-0.171
H13,1.621,1.101,-0.033,0.215,-0.568,-0.361
H14,3.081,-0.730,0.861,-0.019,0.101,0.217
H15,2.684,-1.745,-0.499,-0.022,0.213,-0.049
H16,0.700,-2.405,0.793,-0.414,-1.424,-0.127
H17,0.704,-0.869,1.604,-0.163,0.006,0.093

# CC(=O)O[C@@H]1C=C[C@@H](c2ccncc2)C=C1

Energy above the relaxed shape: 0.562 eV

atom,x (Å),y (Å),z (Å),Fx (eV/Å),Fy (eV/Å),Fz (eV/Å)
C1,0.683,-5.175,-0.072,-0.523,-0.485,-0.228
C2,-0.208,-3.927,-0.190,-0.603,-3.416,0.083
O3,-1.334,-3.950,-0.652,0.944,0.664,0.146
O4,0.407,-2.942,0.402,-0.366,2.123,-0.021
C5,-0.359,-1.689,0.357,0.543,0.948,0.504
C6,-0.259,-1.025,-0.964,-1.023,-2.608,-1.447
C7,0.264,0.144,-1.187,1.847,2.232,0.136
C8,0.886,1.049,-0.120,-3.449,-0.664,0.597
C9,0.135,2.386,-0.127,0.629,-0.394,0.510
C10,0.833,3.558,-0.238,1.138,1.118,-0.913
C11,0.164,4.791,-0.261,-0.778,-1.800,0.498
N12,-1.162,4.853,-0.076,0.403,1.251,-0.467
C13,-1.844,3.721,0.076,1.268,0.252,0.197
C14,-1.227,2.500,0.103,-0.493,-1.726,-0.217
C15,0.680,0.432,1.243,0.333,-1.767,-0.071
C16,0.197,-0.819,1.448,-0.072,0.764,-0.417
H17,0.176,-6.099,-0.407,0.053,0.739,0.134
H18,1.558,-5.038,-0.685,0.350,0.114,-0.323
H19,1.059,-5.339,0.942,-0.287,0.310,-0.092
H20,-1.404,-1.916,0.522,-0.149,-0.351,0.284
H21,-0.662,-1.622,-1.830,0.397,0.706,0.994
H22,0.357,0.551,-2.183,-0.269,-0.110,-0.221
H23,1.911,1.209,-0.272,1.430,0.297,-0.433
H24,1.917,3.544,-0.433,-0.540,-0.004,0.213
H25,0.734,5.673,-0.422,0.021,0.801,0.007
H26,-2.884,3.801,0.218,-1.061,0.163,0.134
H27,-1.823,1.595,0.258,0.176,0.300,-0.087
H28,1.100,0.943,2.087,-0.035,0.388,0.284
H29,0.131,-1.250,2.435,0.116,0.154,0.219